**Conformers, computed (isolated molecules, atoms numbered as in the SMILES, hydrogens last, ±0.1 kcal/mol)**

**NC[C@@H](O)C[N+](=O)[O-]**

conformer  shape                                                                                                                                                     energy above the lowest (kcal/mol)
1          H9-N1-C2-C3 -89°; N1-C2-C3-O4 -57°; C2-C3-O4-H14 39°; C2-C3-C5-N6 54°; C3-C5-N6-O7 80°; hydrogen bond O4-H···N1 2.22 Å                                    0.00
2          H9-N1-C2-C3 -160°; N1-C2-C3-O4 53°; C2-C3-O4-H14 -37°; C2-C3-C5-N6 63°; C3-C5-N6-O7 68°; hydrogen bond O4-H···N1 2.14 Å                                   1.06
3          H9-N1-C2-C3 -93°; N1-C2-C3-O4 -41°; C2-C3-O4-H14 30°; C2-C3-C5-N6 -57°; C3-C5-N6-O7 -97°; hydrogen bond N1-H···O8 2.23 Å; hydrogen bond O4-H···N1 2.04 Å  1.28
4          H9-N1-C2-C3 -54°; N1-C2-C3-O4 58°; C2-C3-O4-H14 -176°; C2-C3-C5-N6 171°; C3-C5-N6-O7 22°; hydrogen bond O4-H···O7 2.12 Å                                  1.58
5          H9-N1-C2-C3 81°; N1-C2-C3-O4 54°; C2-C3-O4-H14 -36°; C2-C3-C5-N6 -64°; C3-C5-N6-O7 72°; hydrogen bond O4-H···N1 2.15 Å                                    1.99

**CC(=O)Nc1cc(S)n[nH]1**

conformer  shape                                                                                    energy above the lowest (kcal/mol)
1          C1-C2-N4-C5 -180°; C2-N4-C5-C6 180°; C6-C7-S8-H16 178°; hydrogen bond N10-H···O3 2.07 Å  0.00
2          C1-C2-N4-C5 -179°; C2-N4-C5-C6 179°; C6-C7-S8-H16 2°; hydrogen bond N10-H···O3 2.07 Å    1.01
3          C1-C2-N4-C5 178°; C2-N4-C5-C6 1°; C6-C7-S8-H16 180°                                      5.27
4          C1-C2-N4-C5 -178°; C2-N4-C5-C6 -1°; C6-C7-S8-H16 -2°                                     5.81
5          C1-C2-N4-C5 0°; C2-N4-C5-C6 -1°; C6-C7-S8-H16 -179°                                      6.74

**CSc1ccc(C(C)(C)C)o1**

conformer  shape                                 energy above the lowest (kcal/mol)
1          C1-S2-C3-C4 -114°; C5-C6-C7-C8 -120°  0.00
2          C1-S2-C3-C4 -110°; C5-C6-C7-C8 -120°  0.01
3          C1-S2-C3-C4 0°; C5-C6-C7-C8 119°      1.30
4          C1-S2-C3-C4 180°; C5-C6-C7-C8 120°    2.26

**N[C@@H]1C[C@@H]2CCC[C@H](NC(=O)[C@H]3CC[C@@H]4CCCCC[C@H]43)[C@@]2(N)N1**

conformer  shape                                                                                                                                                                                                                                                  energy above the lowest (kcal/mol)
1          H25-N1-C2-C3 -179°; C7-C8-N9-C10 152°; C8-N9-C10-O11 -5°; N9-C10-C12-C13 136°; C8-C22-N23-H56 -154°; C3 on C4 equatorial; N9 on C8 equatorial; N23 on C22 axial; N24 on C22 equatorial; hydrogen bond N24-H···O11 2.26 Å                               0.00
2          H25-N1-C2-C3 66°; C7-C8-N9-C10 153°; C8-N9-C10-O11 -3°; N9-C10-C12-C13 143°; C8-C22-N23-H56 88°; C3 on C4 equatorial; N9 on C8 equatorial; N23 on C22 axial; N24 on C22 equatorial; hydrogen bond N24-H···O11 2.23 Å                                   0.12
3          H25-N1-C2-C3 177°; C7-C8-N9-C10 97°; C8-N9-C10-O11 -9°; N9-C10-C12-C13 137°; C8-C22-N23-H56 158°; C3 on C4 equatorial; N9 on C8 equatorial; N23 on C22 axial; N24 on C22 equatorial; hydrogen bond N23-H···N1 2.29 Å                                   0.87
4          H25-N1-C2-C3 -62°; C7-C8-N9-C10 164°; C8-N9-C10-O11 3°; N9-C10-C12-C13 137°; C8-C22-N23-H56 54°; C3 on C4 equatorial; N9 on C8 equatorial; N23 on C22 axial; N24 on C22 equatorial; hydrogen bond N23-H···N1 2.28 Å; hydrogen bond N24-H···O11 2.25 Å  2.61
5          H25-N1-C2-C3 -180°; C7-C8-N9-C10 152°; C8-N9-C10-O11 -12°; N9-C10-C12-C13 -71°; C8-C22-N23-H56 -105°; C3 on C4 equatorial; N9 on C8 equatorial; N23 on C22 axial; N24 on C22 equatorial                                                                2.88

**O=S(=O)(Nc1nc[nH]n1)[C@@H]1C[C@@H](/C=C/C(F)(F)F)CS1**

conformer  shape                                                                                                 energy above the lowest (kcal/mol)
1          O1-S2-N4-C5 174°; S2-N4-C5-N6 -178°; O1-S2-C10-C11 59°; C11-C12-C13-C14 -121°; C13-C14-C15-F16 122°   0.00
2          O1-S2-N4-C5 162°; S2-N4-C5-N6 -136°; O1-S2-C10-C11 42°; C11-C12-C13-C14 -120°; C13-C14-C15-F16 -119°  0.49
3          O1-S2-N4-C5 -54°; S2-N4-C5-N6 178°; O1-S2-C10-C11 -74°; C11-C12-C13-C14 -3°; C13-C14-C15-F16 1°       0.71
4          O1-S2-N4-C5 144°; S2-N4-C5-N6 -131°; O1-S2-C10-C11 172°; C11-C12-C13-C14 -8°; C13-C14-C15-F16 120°    1.30
5          O1-S2-N4-C5 -142°; S2-N4-C5-N6 127°; O1-S2-C10-C11 -174°; C11-C12-C13-C14 -7°; C13-C14-C15-F16 -2°    1.39

**O=S(=O)(Nc1nc[nH]n1)[C@@H]1C[C@@H](/C=C\C(F)(F)F)CS1**

conformer  shape                                                                                                  energy above the lowest (kcal/mol)
1          O1-S2-N4-C5 -146°; S2-N4-C5-N6 131°; O1-S2-C10-C11 -164°; C11-C12-C13-C14 -121°; C13-C14-C15-F16 -21°  0.00
2          O1-S2-N4-C5 -52°; S2-N4-C5-N6 175°; O1-S2-C10-C11 -73°; C11-C12-C13-C14 -132°; C13-C14-C15-F16 65°     0.70
3          O1-S2-N4-C5 29°; S2-N4-C5-N6 52°; O1-S2-C10-C11 179°; C11-C12-C13-C14 -115°; C13-C14-C15-F16 -63°      0.82
4          O1-S2-N4-C5 -51°; S2-N4-C5-N6 -12°; O1-S2-C10-C11 -75°; C11-C12-C13-C14 -136°; C13-C14-C15-F16 -173°   0.83
5          O1-S2-N4-C5 30°; S2-N4-C5-N6 51°; O1-S2-C10-C11 180°; C11-C12-C13-C14 -109°; C13-C14-C15-F16 -67°      0.86